Distorted molecules: calculated forces (kcal/mol/Å, ±0.2) and positions (Å); atoms in the order of the SMILES, hydrogens last

CSCOCOC(C)=O

Energy above the relaxed shape: 45.5 kcal/mol

19
forces, positions
C -0.1 -0.4 0.2 3.086 1.274 -1.541
S 0.3 -0.2 0.1 1.416 1.917 -1.324
C 0.4 -0.3 0.5 0.993 1.046 0.192
O 1.0 0.7 0.6 0.918 -0.364 0.043
C 1.5 -3.3 -2.1 -0.188 -0.833 -0.651
O 34.7 11.9 -30.4 -1.142 -1.432 0.233
C 50.0 -1.8 -38.9 -2.034 -0.602 0.812
C -139.7 133.0 89.0 -2.755 -1.566 1.569
O -12.3 -11.9 11.5 -2.058 0.589 0.628
H 0.0 0.1 -0.2 3.470 1.679 -2.473
H -0.1 0.0 -0.1 3.727 1.592 -0.722
H -0.1 0.4 0.1 3.069 0.188 -1.600
H 0.2 0.3 0.0 0.046 1.459 0.531
H -0.5 0.0 -0.5 1.769 1.215 0.936
H 0.0 -0.1 -0.1 -0.666 -0.043 -1.227
H 0.8 0.2 -1.0 0.129 -1.654 -1.284
H 36.5 -29.8 37.9 -2.396 -1.865 2.479
H -23.2 -44.9 -36.2 -3.485 -2.125 1.126
H 50.6 -54.0 -30.4 -3.682 -0.676 2.145

C=C(CO/C=C/C(C)(C)C)C(N)=O

Energy above the relaxed shape: 191.3 kcal/mol

30
forces, positions
C 37.3 65.1 -32.3 0.336 4.153 -0.831
C 0.2 68.9 -35.8 0.246 3.258 0.192
C 84.3 4.8 4.1 0.288 1.788 -0.052
O -11.2 -37.7 -6.1 -0.895 1.213 0.348
C 247.0 22.9 -125.9 -0.949 -0.182 0.312
C -44.7 239.1 99.5 0.066 -1.032 -0.475
C -47.2 -211.3 -47.2 -0.093 -2.340 -0.563
C 86.4 204.2 65.8 0.778 -3.290 0.297
C 130.9 -138.5 70.4 -1.527 -2.822 -0.193
C -46.9 4.3 4.9 0.198 -2.666 -2.103
C -125.8 -531.6 -85.4 0.229 4.013 1.586
N 138.8 75.5 -150.3 -0.050 2.811 2.638
O 116.9 419.8 107.0 0.528 4.983 1.844
H -8.2 -67.0 -6.1 0.404 5.330 -0.571
H -27.8 -18.7 67.4 0.645 4.089 -1.999
H -25.8 7.6 -6.9 1.164 1.363 0.549
H -38.9 -1.7 25.2 0.721 1.642 -1.116
H -155.1 -59.2 41.7 -1.840 -0.420 0.502
H -24.8 -1.8 15.5 1.016 -0.589 -0.871
H -28.5 -48.7 -51.8 0.877 -2.811 1.427
H -12.1 -106.3 -11.7 0.906 -4.243 0.090
H -16.0 -13.8 -7.7 1.833 -2.883 0.105
H -105.8 53.1 -73.1 -2.219 -2.419 -0.725
H -17.5 -0.2 0.3 -1.556 -2.638 0.879
H -12.0 91.4 0.2 -1.485 -4.132 -0.275
H 25.9 -7.7 17.0 -0.612 -2.155 -2.723
H -7.2 -17.0 -1.5 1.178 -2.246 -2.383
H 21.4 12.5 -0.6 -0.015 -3.744 -2.274
H -82.6 -79.2 -38.2 -0.617 2.198 2.253
H -51.0 71.1 161.7 -0.243 3.251 3.386

C=C[C@H](CC(C)=O)OC(=O)C[S@](C)=O

Energy above the relaxed shape: 36.3 kcal/mol

28
forces, positions
C -5.2 -34.6 46.9 -0.945 1.112 -3.760
C 11.7 174.8 11.9 -0.747 0.140 -2.813
C 29.6 15.6 -17.8 -0.312 0.602 -1.433
C 30.5 22.4 67.7 1.121 0.167 -1.120
C -13.2 13.0 -36.6 1.372 -1.345 -1.027
C -18.0 42.3 54.7 2.659 -1.745 -0.376
O 16.0 1.8 16.8 0.584 -2.112 -1.561
O -44.3 -39.6 33.6 -1.182 0.077 -0.475
C 73.9 35.9 -35.3 -1.414 0.697 0.704
O -22.1 -6.0 7.0 -0.891 1.779 0.925
C -19.0 -63.1 3.2 -2.053 -0.125 1.724
S 53.6 37.1 -43.2 -0.785 -0.881 2.891
C 81.9 -14.3 -27.2 -0.481 0.688 3.798
O -50.9 1.6 36.2 0.492 -1.077 2.033
H 0.6 -14.6 -10.1 -0.847 2.175 -3.500
H 3.0 9.1 -20.1 -1.419 0.761 -4.649
H -19.7 -117.7 -19.0 -0.931 -0.801 -2.968
H 2.9 -8.7 -10.0 -0.364 1.699 -1.330
H -15.5 -8.6 -1.4 1.886 0.632 -1.778
H -19.1 -22.3 -45.1 1.441 0.629 -0.065
H 16.3 -19.5 -45.1 2.398 -1.575 0.763
H -9.2 -8.1 -3.3 3.462 -1.011 -0.568
H 3.9 -19.6 2.7 2.950 -2.729 -0.645
H 1.5 -10.2 -6.7 -2.774 0.440 2.329
H -7.2 36.9 10.1 -2.401 -1.110 1.270
H -19.6 -30.0 29.9 -0.143 1.478 3.022
H -39.2 13.3 -19.2 0.436 0.422 4.455
H -23.1 13.0 19.3 -1.350 0.913 4.341

O=C(O)COCC(F)(F)F

Energy above the relaxed shape: 74.8 kcal/mol

15
forces, positions
O -23.4 -24.2 4.0 1.841 1.311 0.510
C 53.3 -41.5 -123.8 1.044 0.938 1.375
O -27.3 76.9 139.7 0.909 1.586 2.409
C -88.7 257.7 -128.2 0.135 -0.332 1.291
O 57.9 -103.6 -170.6 0.389 -1.002 0.243
C -56.8 -17.6 24.3 0.272 -0.435 -1.165
C -107.7 17.3 -68.9 -1.121 -0.905 -1.617
F 57.2 -27.3 -14.8 -2.203 -0.374 -0.875
F 43.7 -8.2 66.3 -1.508 -0.403 -2.978
F 22.6 26.3 30.7 -1.362 -2.214 -1.820
H -8.0 -19.6 -10.8 1.467 2.394 2.455
H 6.3 -103.5 163.3 0.258 -0.760 2.109
H 43.5 -29.1 47.1 -0.943 0.224 1.028
H 20.3 -21.7 0.8 0.160 0.675 -1.182
H 7.0 18.1 41.2 0.890 -0.919 -1.982

CS(=O)(=O)/C=C\C=C/CCO

Energy above the relaxed shape: 7.3 kcal/mol

23
forces, positions
C -33.1 33.4 35.1 -0.095 0.480 3.282
S -4.3 -46.6 1.1 -1.542 -0.264 2.647
O -4.3 11.1 -1.9 -2.375 0.754 2.097
O 14.0 22.4 -15.0 -2.084 -1.194 3.623
C -14.5 48.0 -12.2 -0.866 -1.275 1.350
C 19.1 -38.2 -20.0 -0.618 -0.845 0.099
C -0.7 29.5 -6.8 -0.771 0.460 -0.479
C -23.0 -4.5 31.4 -0.354 0.813 -1.735
C -1.1 -13.6 -8.2 0.286 -0.058 -2.747
C 22.8 17.0 34.6 1.790 0.117 -2.735
O -21.9 13.9 -22.6 2.400 -0.292 -1.451
H 15.7 -21.7 10.4 0.586 -0.238 3.638
H 6.1 10.4 -18.9 0.355 1.125 2.571
H 12.0 -13.5 -13.2 -0.489 1.113 4.121
H 6.5 -37.7 11.7 -0.675 -2.250 1.643
H -11.9 20.0 20.7 -0.178 -1.622 -0.593
H 7.0 -11.3 -14.1 -1.238 1.229 0.167
H 4.2 2.7 -2.9 -0.565 1.837 -2.011
H 1.4 -4.7 9.5 -0.069 0.221 -3.756
H 0.2 11.7 -3.7 0.064 -1.126 -2.573
H -2.8 -18.6 1.1 2.050 1.188 -2.929
H 4.1 -3.8 -7.1 2.263 -0.512 -3.466
H 4.4 -5.8 -8.9 1.974 0.243 -0.761

CN(C)/C=C\OCc1ccc(C#N)cc1

Energy above the relaxed shape: 73.6 kcal/mol

29
forces, positions
C -0.4 0.0 -0.1 0.562 1.898 -2.615
N -0.1 -0.2 -0.3 -0.425 0.864 -2.328
C 0.5 -0.5 0.3 -1.016 0.341 -3.548
C 0.0 0.3 0.5 -1.380 1.184 -1.355
C -0.7 -0.5 -0.7 -1.140 1.643 -0.122
O 0.7 0.1 0.6 0.124 1.925 0.333
C -0.3 0.0 -0.5 0.335 1.511 1.667
C -0.4 2.2 -0.3 0.450 0.013 1.810
C 0.2 -4.6 3.2 0.361 -0.562 3.078
C -4.1 26.6 10.1 0.495 -1.931 3.245
C -27.7 298.3 -33.9 0.715 -2.742 2.130
C 55.9 -603.9 69.1 0.825 -3.931 2.265
N -24.2 263.8 -30.2 0.951 -5.307 2.423
C -0.8 24.3 -15.8 0.797 -2.174 0.858
C 1.0 -4.8 -3.2 0.665 -0.801 0.700
H 0.0 0.0 -0.1 0.103 2.765 -3.107
H 0.1 0.0 -0.1 1.318 1.484 -3.280
H 0.2 0.2 0.3 1.038 2.225 -1.699
H -0.2 0.3 -0.2 -1.563 1.111 -4.109
H 0.1 0.1 -0.1 -1.699 -0.471 -3.308
H -0.3 0.0 0.1 -0.228 -0.052 -4.186
H 0.3 0.0 0.0 -2.417 1.010 -1.613
H 0.0 0.1 0.1 -1.953 1.843 0.565
H 0.2 0.0 0.1 -0.472 1.881 2.309
H 0.1 -0.1 0.2 1.262 1.988 1.982
H 0.0 0.4 0.4 0.179 0.065 3.941
H 0.3 -1.1 -0.8 0.425 -2.377 4.226
H -0.1 -1.0 1.0 0.961 -2.810 0.000
H -0.1 0.0 0.2 0.713 -0.364 -0.288